## Calculated bond dissociation enthalpy by substituent (isolated molecules, 298.15 K, from a machine-learned potential, ±0.6 kcal/mol)

substituent,molecule,product,bond dissociation enthalpy (kcal/mol)
4-pyridyl,COCCOCOCc1ccncc1,COCCOC[O] + [CH2]c1ccncc1,74.1
ethynyl,C#CCOCOCCOC,C#C[CH2] + COCCOC[O],71.5
H,COCCOCOC,COCCOC[O] + [CH3],83.5
4-fluorophenyl,COCCOCOCc1ccc(F)cc1,COCCOC[O] + [CH2]c1ccc(F)cc1,72.7
methylsulfinyl,COCCOCOCS(C)=O,COCCOC[O] + [CH2]S(C)=O,83.6
acetyl,COCCOCOCC(C)=O,COCCOC[O] + [CH2]C(C)=O,79.8

substituent,molecule,product,bond dissociation enthalpy (kcal/mol)
acetamido,C=CCOC(=O)NCNC(C)=O,C=CCO[C]=O + CC(=O)NC[NH],104.1
hydroxy,C=CCOC(=O)NCO,C=CCO[C]=O + [NH]CO,103.0
ethynyl,C#CCNC(=O)OCC=C,C#CC[NH] + C=CCO[C]=O,101.2
ethyl,C=CCOC(=O)NCCC,C=CCO[C]=O + CCC[NH],101.8
carbamoyl,C=CCOC(=O)NCC(N)=O,C=CCO[C]=O + [NH]CC(N)=O,100.4
trifluoromethyl,C=CCOC(=O)NCC(F)(F)F,C=CCO[C]=O + [NH]CC(F)(F)F,102.4
nitro,C=CCOC(=O)NC[N+](=O)[O-],C=CCO[C]=O + [NH]C[N+](=O)[O-],101.4
methyl,C=CCOC(=O)NCC,C=CCO[C]=O + CC[NH],101.4
aminomethyl,C=CCOC(=O)NCCN,C=CCO[C]=O + [NH]CCN,101.8
isopropyl,C=CCOC(=O)NCC(C)C,C=CCO[C]=O + CC(C)C[NH],101.6
hydroxymethyl,C=CCOC(=O)NCCO,C=CCO[C]=O + [NH]CCO,101.3
vinyl,C=CCNC(=O)OCC=C,C=CC[NH] + C=CCO[C]=O,101.7

substituent,molecule,product,bond dissociation enthalpy (kcal/mol)
bromo,COC(=O)CCc1cccc(Br)c1,COC(=O)CCc1cc[c]c(Br)c1 + [H],114.2
formyl,COC(=O)CCc1cccc(C=O)c1,COC(=O)CCc1cc[c]c(C=O)c1 + [H],113.6
nitro,COC(=O)CCc1cccc([N+](=O)[O-])c1,COC(=O)CCc1cc[c]c([N+](=O)[O-])c1 + [H],115.7
hydroxy,COC(=O)CCc1cccc(O)c1,COC(=O)CCc1cc[c]c(O)c1 + [H],113.9
cyano,COC(=O)CCc1cccc(C#N)c1,COC(=O)CCc1cc[c]c(C#N)c1 + [H],114.7
isopropyl,COC(=O)CCc1cccc(C(C)C)c1,COC(=O)CCc1cc[c]c(C(C)C)c1 + [H],112.5
phenyl,COC(=O)CCc1cccc(-c2ccccc2)c1,COC(=O)CCc1cc[c]c(-c2ccccc2)c1 + [H],112.6
methoxycarbonyl,COC(=O)CCc1cccc(C(=O)OC)c1,COC(=O)CCc1cc[c]c(C(=O)OC)c1 + [H],113.9
carboxy,COC(=O)CCc1cccc(C(=O)O)c1,COC(=O)CCc1cc[c]c(C(=O)O)c1 + [H],114.0
methoxy,COC(=O)CCc1cccc(OC)c1,COC(=O)CCc1cc[c]c(OC)c1 + [H],113.2
acetoxy,COC(=O)CCc1cccc(OC(C)=O)c1,COC(=O)CCc1cc[c]c(OC(C)=O)c1 + [H],114.9
ethynyl,C#Cc1cccc(CCC(=O)OC)c1,C#Cc1[c]ccc(CCC(=O)OC)c1 + [H],114.1